## Enthalpies of homolysis, calculated (isolated molecules, 298.15 K, machine-learned potential, ±0.03 eV)

### CC(C)c1cccc(CCCl)c1

bond,radicals formed,enthalpy of homolysis (eV)
C-C,[CH3] + C[CH]c1cccc(CCCl)c1,3.323
C-C,[CH2]c1cccc(C(C)C)c1 + [CH2]Cl,3.332
C-Cl,[CH2]Cc1cccc(C(C)C)c1 + [Cl],3.714
C-H,C[C](C)c1cccc(CCCl)c1 + [H],3.770
C-H,CC(C)c1cccc([CH]CCl)c1 + [H],3.838
C-H,CC(C)c1cccc(C[CH]Cl)c1 + [H],4.255
C-C,C[CH]C + ClCCc1c[c]ccc1,4.375
C-H,[CH2]C(C)c1cccc(CCCl)c1 + [H],4.405
C-C,CC(C)c1c[c]ccc1 + [CH2]CCl,4.450
C-H,CC(C)c1[c]c(CCCl)ccc1 + [H],4.855
C-H,CC(C)c1[c]ccc(CCCl)c1 + [H],4.871
C-H,CC(C)c1c[c]cc(CCCl)c1 + [H],4.878
C-H,CC(C)c1cc[c]c(CCCl)c1 + [H],4.899

### CC(C)c1cccc(CCN(C)C)c1

bond,radicals formed,enthalpy of homolysis (eV)
C-C,[CH2]c1cccc(C(C)C)c1 + [CH2]N(C)C,2.989
C-C,[CH3] + C[CH]c1cccc(CCN(C)C)c1,3.321
C-N,C[N]CCc1cccc(C(C)C)c1 + [CH3],3.376
C-N,[CH2]Cc1cccc(C(C)C)c1 + C[N]C,3.456
C-H,C[C](C)c1cccc(CCN(C)C)c1 + [H],3.772
C-H,CC(C)c1cccc([CH]CN(C)C)c1 + [H],3.803
C-H,[CH2]N(C)CCc1cccc(C(C)C)c1 + [H],3.982
C-H,CC(C)c1cccc(C[CH]N(C)C)c1 + [H],3.983
C-C,C[CH]C + CN(C)CCc1c[c]ccc1,4.362
C-H,[CH2]C(C)c1cccc(CCN(C)C)c1 + [H],4.401
C-C,CC(C)c1c[c]ccc1 + [CH2]CN(C)C,4.434
C-H,CC(C)c1[c]c(CCN(C)C)ccc1 + [H],4.848
C-H,CC(C)c1c[c]cc(CCN(C)C)c1 + [H],4.870
C-H,CC(C)c1[c]ccc(CCN(C)C)c1 + [H],4.889
C-H,CC(C)c1cc[c]c(CCN(C)C)c1 + [H],4.890

### CC(C)c1cccc(CCS(C)(=O)=O)c1

bond,radicals formed,enthalpy of homolysis (eV)
C-S,CC(C)c1cccc(CC[S](=O)=O)c1 + [CH3],3.129
C-S,[CH2]Cc1cccc(C(C)C)c1 + C[S](=O)=O,3.228
C-C,[CH3] + C[CH]c1cccc(CCS(C)(=O)=O)c1,3.352
C-C,[CH2]c1cccc(C(C)C)c1 + [CH2]S(C)(=O)=O,3.574
C-H,C[C](C)c1cccc(CCS(C)(=O)=O)c1 + [H],3.778
C-H,CC(C)c1cccc([CH]CS(C)(=O)=O)c1 + [H],3.824
C-H,CC(C)c1cccc(C[CH]S(C)(=O)=O)c1 + [H],4.348
C-C,C[CH]C + CS(=O)(=O)CCc1c[c]ccc1,4.405
C-H,[CH2]C(C)c1cccc(CCS(C)(=O)=O)c1 + [H],4.411
C-C,CC(C)c1c[c]ccc1 + [CH2]CS(C)(=O)=O,4.491
C-H,[CH2]S(=O)(=O)CCc1cccc(C(C)C)c1 + [H],4.537
C-H,CC(C)c1[c]c(CCS(C)(=O)=O)ccc1 + [H],4.859
C-H,CC(C)c1c[c]cc(CCS(C)(=O)=O)c1 + [H],4.878
C-H,CC(C)c1cc[c]c(CCS(C)(=O)=O)c1 + [H],4.885
C-H,CC(C)c1[c]ccc(CCS(C)(=O)=O)c1 + [H],4.887

### CC(C)c1cccc(CC[N+](=O)[O-])c1

bond,radicals formed,enthalpy of homolysis (eV)
C-N,[CH2]Cc1cccc(C(C)C)c1 + O=[N+][O-],2.736
C-C,[CH3] + C[CH]c1cccc(CC[N+](=O)[O-])c1,3.353
C-C,[CH2]c1cccc(C(C)C)c1 + [CH2][N+](=O)[O-],3.436
C-H,C[C](C)c1cccc(CC[N+](=O)[O-])c1 + [H],3.771
C-H,CC(C)c1cccc([CH]C[N+](=O)[O-])c1 + [H],3.875
C-H,CC(C)c1cccc(C[CH][N+](=O)[O-])c1 + [H],4.208
C-C,C[CH]C + O=[N+]([O-])CCc1c[c]ccc1,4.397
C-H,[CH2]C(C)c1cccc(CC[N+](=O)[O-])c1 + [H],4.412
C-C,CC(C)c1c[c]ccc1 + [CH2]C[N+](=O)[O-],4.534
C-H,CC(C)c1[c]c(CC[N+](=O)[O-])ccc1 + [H],4.863
C-H,CC(C)c1[c]ccc(CC[N+](=O)[O-])c1 + [H],4.880
C-H,CC(C)c1c[c]cc(CC[N+](=O)[O-])c1 + [H],4.880
C-H,CC(C)c1cc[c]c(CC[N+](=O)[O-])c1 + [H],4.889

### CCCCc1cccc(-c2ccccc2)c1

bond,radicals formed,enthalpy of homolysis (eV)
C-C,[CH2]CC + [CH2]c1cccc(-c2ccccc2)c1,3.358
C-H,CCC[CH]c1cccc(-c2ccccc2)c1 + [H],3.828
C-C,[CH2]C + [CH2]Cc1cccc(-c2ccccc2)c1,3.868
C-C,[CH3] + [CH2]CCc1cccc(-c2ccccc2)c1,3.882
C-H,C[CH]CCc1cccc(-c2ccccc2)c1 + [H],4.285
C-H,CC[CH]Cc1cccc(-c2ccccc2)c1 + [H],4.303
C-H,[CH2]CCCc1cccc(-c2ccccc2)c1 + [H],4.397
C-C,[CH2]CCC + [c]1cccc(-c2ccccc2)c1,4.462
C-H,CCCCc1[c]c(-c2ccccc2)ccc1 + [H],4.872
C-H,CCCCc1c[c]cc(-c2ccccc2)c1 + [H],4.875
C-H,CCCCc1cccc(-c2c[c]ccc2)c1 + [H],4.879
C-H,CCCCc1cccc(-c2[c]cccc2)c1 + [H],4.880
C-H,CCCCc1[c]ccc(-c2ccccc2)c1 + [H],4.889
C-H,CCCCc1cc[c]c(-c2ccccc2)c1 + [H],4.892
C-H,CCCCc1cccc(-c2cc[c]cc2)c1 + [H],4.897
C-C,CCCCc1c[c]ccc1 + [c]1ccccc1,5.114

### CCCCc1cccc(C#N)c1

bond,radicals formed,enthalpy of homolysis (eV)
C-C,[CH2]CC + [CH2]c1cccc(C#N)c1,3.377
C-H,CCC[CH]c1cccc(C#N)c1 + [H],3.825
C-C,[CH2]C + [CH2]Cc1cccc(C#N)c1,3.872
C-C,[CH3] + [CH2]CCc1cccc(C#N)c1,3.888
C-H,C[CH]CCc1cccc(C#N)c1 + [H],4.285
C-H,CC[CH]Cc1cccc(C#N)c1 + [H],4.310
C-H,[CH2]CCCc1cccc(C#N)c1 + [H],4.387
C-C,[CH2]CCC + N#Cc1c[c]ccc1,4.506
C-H,CCCCc1[c]ccc(C#N)c1 + [H],4.896
C-H,CCCCc1c[c]cc(C#N)c1 + [H],4.909
C-H,CCCCc1[c]c(C#N)ccc1 + [H],4.956
C-H,CCCCc1cc[c]c(C#N)c1 + [H],4.976
C-C,CCCCc1c[c]ccc1 + [C]#N,5.810